## Conformers (computed, gas phase, atoms numbered as in the SMILES, hydrogens last, ±0.4 kJ/mol)

### NN[C@H]1C[C@H]2[C@H](Cl)CC[C@@]2(Cl)N[C@H]1NO

| conformer | shape | ΔE (kJ/mol) |
| --- | --- | --- |
| 1 | H16-N1-N2-C3 -154°; N1-N2-C3-C4 178°; N12-C13-N14-O15 -59°; C13-N14-O15-H31 -122° | 0.00 |
| 2 | H16-N1-N2-C3 -69°; N1-N2-C3-C4 -179°; N12-C13-N14-O15 75°; C13-N14-O15-H31 -114°; hydrogen bond N2-H···O15 2.13 Å | 1.68 |
| 3 | H16-N1-N2-C3 20°; N1-N2-C3-C4 172°; N12-C13-N14-O15 75°; C13-N14-O15-H31 -112°; hydrogen bond N2-H···O15 2.21 Å | 4.70 |
| 4 | H16-N1-N2-C3 -103°; N1-N2-C3-C4 -65°; N12-C13-N14-O15 52°; C13-N14-O15-H31 88°; hydrogen bond N12-H···O15 2.13 Å | 9.36 |
| 5 | H16-N1-N2-C3 -89°; N1-N2-C3-C4 76°; N12-C13-N14-O15 -166°; C13-N14-O15-H31 -51° | 10.82 |

### NN[C@H]1C[C@@H]2[C@H](Cl)CC[C@]2(Cl)N[C@H]1NO

| conformer | shape | ΔE (kJ/mol) |
| --- | --- | --- |
| 1 | H16-N1-N2-C3 -157°; N1-N2-C3-C4 64°; N12-C13-N14-O15 -58°; C13-N14-O15-H31 -125° | 0.00 |
| 2 | H16-N1-N2-C3 87°; N1-N2-C3-C4 67°; N12-C13-N14-O15 -161°; C13-N14-O15-H31 -131°; N2 on C3 axial; C6 on C5 equatorial; C9 on C10 axial; Cl11 on C10 equatorial; N14 on C13 equatorial | 11.15 |
| 3 | H16-N1-N2-C3 -144°; N1-N2-C3-C4 162°; N12-C13-N14-O15 -177°; C13-N14-O15-H31 -93°; N2 on C3 axial; C6 on C5 equatorial; C9 on C10 axial; Cl11 on C10 equatorial; N14 on C13 equatorial | 11.27 |
| 4 | H16-N1-N2-C3 -62°; N1-N2-C3-C4 172°; N12-C13-N14-O15 -54°; C13-N14-O15-H31 -123°; N2 on C3 axial; C6 on C5 equatorial; C9 on C10 axial; Cl11 on C10 equatorial; N14 on C13 equatorial | 16.78 |
| 5 | H16-N1-N2-C3 85°; N1-N2-C3-C4 52°; N12-C13-N14-O15 -61°; C13-N14-O15-H31 43°; N2 on C3 axial; C6 on C5 equatorial; C9 on C10 axial; Cl11 on C10 equatorial; N14 on C13 equatorial; hydrogen bond O15-H···N12 2.20 Å | 20.38 |

### CC(=O)O[C@@H]1CC[C@H](N)CC1

| conformer | shape | ΔE (kJ/mol) |
| --- | --- | --- |
| 1 | C1-C2-O4-C5 -179°; C2-O4-C5-C6 -157°; C7-C8-N9-H21 178°; O4 on C5 axial; N9 on C8 equatorial | 0.00 |
| 2 | C1-C2-O4-C5 180°; C2-O4-C5-C6 -157°; C7-C8-N9-H21 -62°; O4 on C5 axial; N9 on C8 equatorial | 0.66 |
| 3 | C1-C2-O4-C5 -180°; C2-O4-C5-C6 -156°; C7-C8-N9-H21 179°; O4 on C5 equatorial; N9 on C8 axial | 1.00 |
| 4 | C1-C2-O4-C5 -179°; C2-O4-C5-C6 -157°; C7-C8-N9-H21 -66°; O4 on C5 equatorial; N9 on C8 axial | 4.46 |

### CC(=O)O[C@@H]1CC[C@@H](N)CC1

| conformer | shape | ΔE (kJ/mol) |
| --- | --- | --- |
| 1 | C1-C2-O4-C5 179°; C2-O4-C5-C6 -81°; C7-C8-N9-H21 -179°; O4 on C5 equatorial; N9 on C8 equatorial | 0.00 |
| 2 | C1-C2-O4-C5 -178°; C2-O4-C5-C6 -157°; C7-C8-N9-H21 65°; O4 on C5 axial; N9 on C8 axial | 7.72 |
| 3 | C1-C2-O4-C5 180°; C2-O4-C5-C6 64°; C7-C8-N9-H21 -179°; O4 on C5 equatorial; N9 on C8 equatorial | 10.61 |
| 4 | C1-C2-O4-C5 179°; C2-O4-C5-C6 -77°; C7-C8-N9-H21 -170° | 22.82 |
| 5 | C1-C2-O4-C5 179°; C2-O4-C5-C6 -158°; C7-C8-N9-H21 64° | 25.74 |

### C=C(S)[C@H]1CCc2cn[nH]c2C1

| conformer | shape | ΔE (kJ/mol) |
| --- | --- | --- |
| 1 | C1-C2-S3-H15 1°; C1-C2-C4-C5 120° | 0.00 |
| 2 | C1-C2-S3-H15 151°; C1-C2-C4-C5 -15° | 0.59 |
| 3 | C1-C2-S3-H15 -5°; C1-C2-C4-C5 -17° | 1.47 |
| 4 | C1-C2-S3-H15 4°; C1-C2-C4-C5 -109° | 2.05 |
| 5 | C1-C2-S3-H15 -156°; C1-C2-C4-C5 88° | 6.20 |

### N[C@H]1C[C@@H](c2ccccc2)OC1=O

| conformer | shape | ΔE (kJ/mol) |
| --- | --- | --- |
| 1 | H14-N1-C2-C3 -175°; C3-C4-C5-C6 84° | 0.00 |
| 2 | H14-N1-C2-C3 -66°; C3-C4-C5-C6 -88° | 11.81 |